Calculated positions (Å), relaxed molecules. Atoms in the order of the SMILES, hydrogens last

O=C[C@@H](/C=C/[C@H]1CO1)C(F)(F)F:

Bonds of each atom but hydrogen, with their lengths:
O1: C2 1.202
C2: O1 1.202, C3 1.524, H13 1.102
C3: C2 1.524, C4 1.500, C9 1.515, H14 1.089
C4: C3 1.500, C5 1.333, H15 1.084
C5: C4 1.333, C6 1.471, H16 1.083
C6: C5 1.471, C7 1.465, O8 1.433, H17 1.084
C7: C6 1.465, O8 1.425, H18 1.083, H19 1.082
O8: C6 1.433, C7 1.425
C9: C3 1.515, F10 1.336, F11 1.340, F12 1.332
F10: C9 1.336
F11: C9 1.340
F12: C9 1.332

Double bonds: O1=C2, C4=C5

Angles: O1–C2–C3 123°, C2–C3–C4 110°, C2–C3–C9 110°, C4–C3–C9 111°, C3–C4–C5 123°, C4–C5–C6 123°, C5–C6–C7 121°, C5–C6–O8 116°, C7–C6–O8 59°, C6–C7–O8 59°, C6–O8–C7 62°, C3–C9–F10 111°, C3–C9–F11 111°, C3–C9–F12 112°, F10–C9–F11 107°, F10–C9–F12 108°, F11–C9–F12 108°

{"atoms": ["O", "C", "C", "C", "C", "C", "C", "O", "C", "F", "F", "F", "H", "H", "H", "H", "H", "H", "H"],
 "positions": [[0.705, 1.771, 2.927], [1.017, 0.759, 2.358], [0.024, -0.075, 1.557], [0.415, -0.07, 0.109], [-0.336, 0.48, -0.845], [0.049, 0.479, -2.265], [-0.973, 0.493, -3.315], [-0.253, 1.679, -2.988], [-0.014, -1.487, 2.106], [-0.316, -1.489, 3.407], [1.171, -2.097, 1.971], [-0.923, -2.233, 1.48], [2.057, 0.394, 2.36], [-0.965, 0.359, 1.699], [1.363, -0.531, -0.145], [-1.279, 0.955, -0.604], [1.017, 0.051, -2.5], [-0.741, 0.065, -4.282], [-2.017, 0.499, -3.03]]}

COCC(=O)OO:

Bonds of each atom but hydrogen, with their lengths:
C1: O2 1.418, H8 1.094, H9 1.089, H10 1.084
O2: C1 1.418, C3 1.388
C3: O2 1.388, C4 1.518, H11 1.096, H12 1.089
C4: C3 1.518, O5 1.204, O6 1.346
O5: C4 1.204
O6: C4 1.346, O7 1.439
O7: O6 1.439, H13 0.979

Double bond: C4=O5

Angles: C1–O2–C3 113°, O2–C3–C4 113°, C3–C4–O5 127°, C3–C4–O6 110°, O5–C4–O6 123°, C4–O6–O7 110°

{"atoms": ["C", "O", "C", "C", "O", "O", "O", "H", "H", "H", "H", "H", "H"],
 "positions": [[1.081, -1.722, 0.125], [-0.076, -1.321, 0.841], [-0.178, 0.056, 0.984], [-0.638, 0.743, -0.289], [-0.821, 0.24, -1.367], [-0.826, 2.055, -0.055], [-1.247, 2.725, -1.257], [1.984, -1.358, 0.625], [1.058, -1.357, -0.901], [1.083, -2.806, 0.123], [0.77, 0.514, 1.288], [-0.913, 0.263, 1.76], [-1.279, 1.966, -1.875]]}

C=C(C)/C=N\C(=O)CC1CCC1:

Bonds of each atom but hydrogen, with their lengths:
C1: C2 1.341, H13 1.080, H14 1.080
C2: C1 1.341, C3 1.497, C4 1.473
C3: C2 1.497, H15 1.089, H16 1.088, H17 1.091
C4: C2 1.473, N5 1.273, H18 1.088
N5: C4 1.273, C6 1.395
C6: N5 1.395, O7 1.211, C8 1.513
O7: C6 1.211
C8: C6 1.513, C9 1.510, H19 1.093, H20 1.094
C9: C8 1.510, C10 1.545, C12 1.545, H21 1.090
C10: C9 1.545, C11 1.545, H22 1.093, H23 1.087
C11: C10 1.545, C12 1.545, H24 1.088, H25 1.088
C12: C9 1.545, C11 1.545, H26 1.088, H27 1.092

Double bonds: C1=C2, C4=N5, C6=O7

Angles: C1–C2–C3 122°, C1–C2–C4 116°, C3–C2–C4 121°, C2–C4–N5 130°, C4–N5–C6 127°, N5–C6–O7 122°, N5–C6–C8 114°, O7–C6–C8 124°, C6–C8–C9 113°, C8–C9–C10 119°, C8–C9–C12 119°, C10–C9–C12 88°, C9–C10–C11 88°, C10–C11–C12 88°, C9–C12–C11 88°

{"atoms": ["C", "C", "C", "C", "N", "C", "O", "C", "C", "C", "C", "C", "H", "H", "H", "H", "H", "H", "H", "H", "H", "H", "H", "H", "H", "H", "H"],
 "positions": [[2.094, 3.15, 2.027], [1.528, 2.304, 1.154], [0.064, 1.991, 1.173], [2.429, 1.684, 0.168], [2.165, 0.869, -0.774], [0.906, 0.416, -1.167], [0.155, 1.092, -1.835], [0.655, -1.04, -0.839], [-0.753, -1.478, -1.162], [-1.919, -1.013, -0.262], [-2.565, -2.4, -0.474], [-1.165, -2.934, -0.851], [1.508, 3.65, 2.784], [3.154, 3.357, 1.996], [-0.409, 2.473, 2.027], [-0.423, 2.323, 0.259], [-0.107, 0.917, 1.255], [3.475, 1.962, 0.28], [1.387, -1.623, -1.404], [0.888, -1.207, 0.217], [-0.984, -1.238, -2.2], [-1.584, -0.902, 0.772], [-2.47, -0.125, -0.56], [-3.227, -2.396, -1.338], [-3.077, -2.86, 0.368], [-1.085, -3.671, -1.647], [-0.639, -3.302, 0.032]]}

CO[C@@](O)(CP(C)C)OC(F)(F)F:

Bonds of each atom but hydrogen, with their lengths:
C1: O2 1.429, H14 1.084, H15 1.088, H16 1.088
O2: C1 1.429, C3 1.378
C3: O2 1.378, O4 1.386, C5 1.519, O9 1.437
O4: C3 1.386, H17 0.967
C5: C3 1.519, P6 1.851, H18 1.090, H19 1.089
P6: C5 1.851, C7 1.830, C8 1.834
C7: P6 1.830, H20 1.090, H21 1.090, H22 1.085
C8: P6 1.834, H23 1.090, H24 1.089, H25 1.089
O9: C3 1.437, C10 1.340
C10: O9 1.340, F11 1.331, F12 1.341, F13 1.324
F11: C10 1.331
F12: C10 1.341
F13: C10 1.324

Angles: C1–O2–C3 115°, O2–C3–O4 113°, O2–C3–C5 107°, O2–C3–O9 105°, O4–C3–C5 113°, O4–C3–O9 105°, C5–C3–O9 114°, C3–C5–P6 110°, C5–P6–C7 101°, C5–P6–C8 98°, C7–P6–C8 100°, C3–O9–C10 121°, O9–C10–F11 114°, O9–C10–F12 112°, O9–C10–F13 108°, F11–C10–F12 107°, F11–C10–F13 108°, F12–C10–F13 107°

{"atoms": ["C", "O", "C", "O", "C", "P", "C", "C", "O", "C", "F", "F", "F", "H", "H", "H", "H", "H", "H", "H", "H", "H", "H", "H", "H"],
 "positions": [[0.742, 2.711, -1.056], [0.197, 1.403, -0.874], [0.835, 0.623, 0.066], [0.952, 1.25, 1.296], [0.068, -0.686, 0.142], [-1.643, -0.395, 0.786], [-2.584, -0.199, -0.771], [-2.074, -2.129, 1.198], [2.183, 0.485, -0.413], [2.99, -0.483, 0.043], [2.953, -0.646, 1.363], [2.711, -1.677, -0.499], [4.229, -0.171, -0.305], [0.092, 3.199, -1.773], [0.744, 3.262, -0.118], [1.754, 2.655, -1.452], [0.08, 1.207, 1.711], [0.055, -1.162, -0.838], [0.568, -1.346, 0.85], [-3.649, -0.164, -0.541], [-2.395, -1.026, -1.456], [-2.297, 0.733, -1.247], [-1.885, -2.803, 0.362], [-3.13, -2.18, 1.461], [-1.495, -2.458, 2.06]]}

C=C(C)/C=C(/C)C#CC:

Bonds of each atom but hydrogen, with their lengths:
C1: C2 1.344, H10 1.082, H11 1.081
C2: C1 1.344, C3 1.502, C4 1.460
C3: C2 1.502, H12 1.089, H13 1.087, H14 1.089
C4: C2 1.460, C5 1.350, H15 1.085
C5: C4 1.350, C6 1.506, C7 1.430
C6: C5 1.506, H16 1.090, H17 1.090, H18 1.087
C7: C5 1.430, C8 1.210
C8: C7 1.210, C9 1.458
C9: C8 1.458, H19 1.088, H20 1.089, H21 1.088

Double bonds: C1=C2, C4=C5
Triple bond: C7#C8

Angles: C1–C2–C3 121°, C1–C2–C4 118°, C3–C2–C4 121°, C2–C4–C5 130°, C4–C5–C6 121°, C4–C5–C7 125°, C6–C5–C7 114°, C5–C7–C8 174°, C7–C8–C9 177°

{"atoms": ["C", "C", "C", "C", "C", "C", "C", "C", "C", "H", "H", "H", "H", "H", "H", "H", "H", "H", "H", "H", "H"],
 "positions": [[-0.969, -1.618, -2.676], [-0.6, -0.831, -1.651], [-0.632, 0.664, -1.788], [-0.17, -1.473, -0.412], [0.254, -0.929, 0.749], [0.655, -1.808, 1.904], [0.367, 0.473, 1.008], [0.503, 1.627, 1.344], [0.641, 3.038, 1.685], [-0.951, -2.696, -2.59], [-1.297, -1.196, -3.616], [-1.292, 1.112, -1.046], [-0.981, 0.937, -2.781], [0.356, 1.093, -1.631], [-0.196, -2.557, -0.442], [1.691, -1.617, 2.184], [0.04, -1.591, 2.778], [0.547, -2.859, 1.65], [0.348, 3.667, 0.847], [0.01, 3.292, 2.536], [1.671, 3.274, 1.946]]}

N#CC/C=C\C(=O)OC[N+](=O)[O-]:

Bonds of each atom but hydrogen, with their lengths:
N1: C2 1.156
C2: N1 1.156, C3 1.463
C3: C2 1.463, C4 1.506, H13 1.089, H14 1.089
C4: C3 1.506, C5 1.339, H15 1.081
C5: C4 1.339, C6 1.467, H16 1.078
C6: C5 1.467, O7 1.203, O8 1.367
O7: C6 1.203
O8: C6 1.367, C9 1.386
C9: O8 1.386, N10 1.513, H17 1.082, H18 1.085
N10: C9 1.513, O11 1.218, O12 1.213
O11: N10 1.218
O12: N10 1.213

Double bonds: C4=C5, C6=O7, N10=O11
Triple bond: N1#C2

Angles: N1–C2–C3 179°, C2–C3–C4 111°, C3–C4–C5 125°, C4–C5–C6 122°, C5–C6–O7 127°, C5–C6–O8 110°, O7–C6–O8 123°, C6–O8–C9 115°, O8–C9–N10 111°, C9–N10–O11 114°, C9–N10–O12 119°, O11–N10–O12 127°

{"atoms": ["N", "C", "C", "C", "C", "C", "O", "O", "C", "N", "O", "O", "H", "H", "H", "H", "H", "H"],
 "positions": [[3.57, -1.156, -3.396], [2.729, -0.777, -2.7], [1.656, -0.322, -1.815], [1.004, -1.477, -1.101], [-0.005, -1.374, -0.227], [-0.598, -0.084, 0.141], [-0.311, 0.997, -0.302], [-1.57, -0.257, 1.087], [-2.126, 0.92, 1.563], [-1.207, 1.588, 2.562], [-1.661, 2.605, 3.056], [-0.128, 1.084, 2.792], [0.923, 0.233, -2.398], [2.061, 0.391, -1.098], [1.393, -2.463, -1.313], [-0.408, -2.252, 0.252], [-3.03, 0.679, 2.107], [-2.292, 1.661, 0.788]]}

CO/C(CC(F)(F)F)=N\CCl:

Bonds of each atom but hydrogen, with their lengths:
C1: O2 1.426, H12 1.085, H13 1.087, H14 1.089
O2: C1 1.426, C3 1.346
C3: O2 1.346, C4 1.505, N9 1.270
C4: C3 1.505, C5 1.512, H15 1.086, H16 1.087
C5: C4 1.512, F6 1.341, F7 1.338, F8 1.329
F6: C5 1.341
F7: C5 1.338
F8: C5 1.329
N9: C3 1.270, C10 1.439
C10: N9 1.439, Cl11 1.797, H17 1.087, H18 1.083
Cl11: C10 1.797

Double bond: C3=N9

Angles: C1–O2–C3 120°, O2–C3–C4 120°, O2–C3–N9 121°, C4–C3–N9 118°, C3–C4–C5 113°, C4–C5–F6 112°, C4–C5–F7 110°, C4–C5–F8 112°, F6–C5–F7 107°, F6–C5–F8 107°, F7–C5–F8 108°, C3–N9–C10 117°, N9–C10–Cl11 111°

{"atoms": ["C", "O", "C", "C", "C", "F", "F", "F", "N", "C", "Cl", "H", "H", "H", "H", "H", "H", "H"],
 "positions": [[-0.508, 1.709, 1.097], [-0.704, 0.96, -0.101], [0.161, -0.013, -0.444], [1.082, -0.606, 0.588], [0.43, -1.711, 1.388], [-0.67, -1.288, 2.028], [1.275, -2.168, 2.319], [0.072, -2.739, 0.626], [0.201, -0.479, -1.625], [-0.706, 0.092, -2.585], [-0.127, 1.695, -3.154], [-1.3, 2.45, 1.104], [-0.592, 1.081, 1.98], [0.455, 2.217, 1.079], [1.923, -1.047, 0.062], [1.453, 0.132, 1.294], [-1.705, 0.254, -2.188], [-0.737, -0.538, -3.465]]}

C=CC/C=N\C(=O)CNC(C)=O:

Bonds of each atom but hydrogen, with their lengths:
C1: C2 1.333, H13 1.080, H14 1.082
C2: C1 1.333, C3 1.502, H15 1.085
C3: C2 1.502, C4 1.502, H16 1.094, H17 1.089
C4: C3 1.502, N5 1.270, H18 1.088
N5: C4 1.270, C6 1.397
C6: N5 1.397, O7 1.207, C8 1.524
O7: C6 1.207
C8: C6 1.524, N9 1.437, H19 1.089, H20 1.089
N9: C8 1.437, C10 1.366, H21 1.004
C10: N9 1.366, C11 1.505, O12 1.219
C11: C10 1.505, H22 1.086, H23 1.087, H24 1.089
O12: C10 1.219

Double bonds: C1=C2, C4=N5, C6=O7, C10=O12

Angles: C1–C2–C3 123°, C2–C3–C4 110°, C3–C4–N5 127°, C4–N5–C6 121°, N5–C6–O7 124°, N5–C6–C8 113°, O7–C6–C8 123°, C6–C8–N9 112°, C8–N9–C10 118°, N9–C10–C11 116°, N9–C10–O12 122°, C11–C10–O12 123°

{"atoms": ["C", "C", "C", "C", "N", "C", "O", "C", "N", "C", "C", "O", "H", "H", "H", "H", "H", "H", "H", "H", "H", "H", "H", "H"],
 "positions": [[0.465, -2.469, -1.667], [1.465, -2.473, -0.786], [1.406, -1.742, 0.525], [2.471, -0.684, 0.582], [2.301, 0.562, 0.762], [1.024, 1.093, 0.959], [0.487, 1.169, 2.037], [0.424, 1.688, -0.309], [-0.954, 2.055, -0.13], [-1.877, 1.055, -0.015], [-3.236, 1.474, 0.478], [-1.608, -0.099, -0.301], [0.546, -3.011, -2.598], [-0.449, -1.926, -1.466], [2.378, -3.017, -1.006], [1.593, -2.442, 1.345], [0.418, -1.307, 0.669], [3.496, -1.017, 0.432], [0.5, 0.952, -1.108], [1.009, 2.559, -0.599], [-1.147, 2.909, 0.361], [-3.994, 0.912, -0.06], [-3.412, 2.54, 0.36], [-3.305, 1.218, 1.534]]}